Enthalpies of isomers of C17H26N4O2 (calculated, gas phase, 298.15 K, ±1.4 kJ/mol)

{"isomer": "C#C[C@H]1ON(CO)CC[C@]2(C[C@@H](N)c3cnc[nH]3)CCCC[C@H]12", "enthalpy_above_the_lowest_of_these_kj_per_mol": 12}
{"isomer": "C#C[C@H]1ON(CO)CC[C@]2(C[C@H](N)c3cnc[nH]3)CCCC[C@H]12", "enthalpy_above_the_lowest_of_these_kj_per_mol": 12}
{"isomer": "C#C[C@H]1ON(CO)CC[C@]2(C[C@H](N)c3cnc[nH]3)CCCC[C@@H]12", "enthalpy_above_the_lowest_of_these_kj_per_mol": 4}
{"isomer": "C#C[C@H]1ON(CO)CC[C@]2(C[C@@H](N)c3cnc[nH]3)CCCC[C@@H]12", "enthalpy_above_the_lowest_of_these_kj_per_mol": 0}